Calculated positions (Å) and forces (meV/Å, ±9), one bond to hydrogen stretched or pressed. Atoms in the order of the SMILES, hydrogens last

| molecule | bond | relaxed length (Å) | length (Å) | force on H, away from its neighbour (meV/Å) | energy above the relaxed shape (meV) |
| --- | --- | --- | --- | --- | --- |
| CC(=O)CC(=O)C(=O)C1CCC1 | C11–H22 | 1.087 | 0.999 | 3756 | 150 |
| C#C[C@@H]1CC[C@H](B(O)O)CC1 | C10–H22 | 1.094 | 1.203 | -2525 | 153 |
| C=C(/C=C/C=O)C(C)=O | C1–H11 | 1.080 | 0.993 | 3955 | 157 |
| C#CC/C=C\C=N/c1ccccc1 | C11–H22 | 1.080 | 1.296 | -4188 | 552 |
| CS(=O)(=O)C1=CCCC1 | C1–H11 | 1.088 | 1.196 | -2710 | 163 |
| CC(=O)/C=C/[SiH3] | C1–H8 | 1.089 | 0.958 | 6440 | 372 |
| COCC(O)(O)[C@H]1CO1 | C1–H12 | 1.085 | 1.303 | -4033 | 536 |
| CC(=O)O\C=C/C=C/C=C/[S@](C)=O | C5–H17 | 1.078 | 1.293 | -4331 | 571 |

CC(=O)CC(=O)C(=O)C1CCC1

atom x y z Fx Fy Fz
C1 2.139 -3.135 -0.240 8 26 -20
C2 1.331 -2.029 0.372 11 3 7
O3 1.797 -0.941 0.631 3 3 -1
C4 -0.127 -2.327 0.670 -4 -13 -4
C5 -0.883 -1.037 0.865 -21 16 34
O6 -1.468 -0.741 1.880 18 -11 -37
C7 -0.897 -0.100 -0.351 -4 10 4
O8 -0.631 -0.566 -1.438 6 -6 -15
C9 -1.215 1.330 -0.085 -19 -32 31
C10 -0.092 2.128 0.646 -37 -34 -29
C11 -0.404 3.310 -0.297 -2822 -1763 1331
C12 -1.121 2.328 -1.250 -11 -21 29
H13 1.976 -4.071 0.293 -3 -16 6
H14 1.802 -3.280 -1.267 -4 -7 6
H15 3.192 -2.873 -0.236 -6 -5 1
H16 -0.194 -2.920 1.582 -2 -4 11
H17 -0.560 -2.898 -0.152 -1 4 -1
H18 -2.146 1.400 0.477 7 1 -9
H19 0.886 1.691 0.447 10 9 0
H20 -0.211 2.271 1.715 -7 -5 20
H21 -1.107 4.004 0.162 -51 -51 19
H22 0.372 3.824 -0.661 2935 1893 -1384
H23 -2.052 2.649 -1.709 -12 -5 -1
H24 -0.455 1.945 -2.021 7 7 -2

C#C[C@@H]1CC[C@H](B(O)O)CC1

atom x y z Fx Fy Fz
C1 0.964 -1.930 3.279 9 -35 26
C2 0.629 -1.056 2.519 7 18 -18
C3 0.230 -0.017 1.571 -21 -17 15
C4 -1.107 -0.359 0.903 -15 -1 -5
C5 -1.517 0.726 -0.086 -30 22 -14
C6 -0.439 0.945 -1.154 11 75 106
B7 -0.346 -0.262 -2.174 47 5 -13
O8 -1.468 -0.987 -2.439 -17 -43 -27
O9 0.791 -0.604 -2.856 6 4 7
C10 0.891 1.292 -0.475 -243 1914 1099
C11 1.317 0.211 0.514 -25 117 49
H12 1.256 -2.697 3.953 -5 13 -10
H13 0.099 0.917 2.128 11 2 -9
H14 -1.873 -0.494 1.667 14 4 -8
H15 -1.006 -1.315 0.381 3 -2 10
H16 -1.681 1.661 0.460 9 -11 -12
H17 -2.462 0.457 -0.558 15 -7 8
H18 -0.741 1.805 -1.766 -5 5 -12
H19 -1.304 -1.664 -3.100 -6 36 30
H20 1.549 -0.070 -2.617 -5 -7 -6
H21 1.685 1.457 -1.210 -15 91 52
H22 0.776 2.334 0.116 257 -2185 -1240
H23 2.252 0.480 1.004 7 1 1
H24 1.490 -0.734 -0.009 -9 0 -27

C=C(/C=C/C=O)C(C)=O

atom x y z Fx Fy Fz
C1 -0.714 0.828 -1.197 -893 -460 3646
C2 -0.023 -0.008 -0.407 -59 8 104
C3 -0.338 -0.211 1.011 13 -5 6
C4 -0.940 0.687 1.806 8 -16 -14
C5 -1.219 0.356 3.206 -4 5 20
O6 -1.776 1.105 3.979 6 -7 -11
C7 1.102 -0.835 -0.948 9 -9 -6
C8 1.526 -0.654 -2.382 -27 -1 8
O9 1.654 -1.643 -0.228 3 -8 7
H10 -1.561 1.385 -0.821 8 -26 65
H11 -0.480 0.950 -2.154 942 481 -3811
H12 -0.021 -1.158 1.432 -2 9 6
H13 -1.230 1.673 1.467 -4 -4 -1
H14 -0.883 -0.646 3.528 -2 7 -5
H15 0.712 -0.919 -3.056 -6 7 -3
H16 1.798 0.381 -2.579 1 21 -4
H17 2.376 -1.300 -2.572 8 -2 -7

C#CC/C=C\C=N/c1ccccc1

atom x y z Fx Fy Fz
C1 -0.921 -4.666 2.892 -25 48 -61
C2 -1.171 -3.929 1.971 26 -48 55
C3 -1.439 -3.028 0.850 -30 14 9
C4 -0.208 -2.259 0.455 5 33 -10
C5 -0.100 -0.929 0.325 0 -13 3
C6 -1.162 0.031 0.626 5 -38 8
N7 -1.163 1.285 0.369 -10 24 -1
C8 -0.114 1.854 -0.381 -5 -11 11
C9 0.615 2.905 0.176 2 -27 -70
C10 1.623 3.518 -0.559 155 139 -34
C11 1.891 3.113 -1.862 2676 1666 -2011
C12 1.143 2.086 -2.428 177 81 -187
C13 0.147 1.454 -1.693 -4 38 50
H14 -0.713 -5.315 3.705 7 -8 11
H15 -1.772 -3.623 -0.004 5 -4 -4
H16 -2.263 -2.366 1.105 7 -5 -2
H17 0.662 -2.868 0.243 6 -3 4
H18 0.845 -0.518 -0.005 -7 -2 1
H19 -2.030 -0.334 1.167 7 1 -6
H20 0.383 3.229 1.180 10 3 -2
H21 2.190 4.324 -0.114 -3 -9 4
H22 2.821 3.697 -2.550 -3008 -1887 2221
H23 1.334 1.774 -3.446 -9 -2 16
H24 -0.444 0.662 -2.132 18 11 -5

CS(=O)(=O)C1=CCCC1

atom x y z Fx Fy Fz
C1 -2.535 0.251 -0.920 -1646 961 -1539
S2 -1.032 1.131 -1.216 -58 49 -119
O3 -0.631 0.863 -2.567 10 -5 36
O4 -1.218 2.480 -0.769 11 0 17
C5 0.115 0.343 -0.161 -39 -27 -12
C6 0.690 0.958 0.874 -3 30 15
C7 1.735 0.079 1.502 -1 17 4
C8 1.437 -1.306 0.898 17 -40 2
C9 0.676 -1.033 -0.414 -6 7 -3
H10 -2.840 0.410 0.110 -64 30 -48
H11 -3.339 0.713 -1.676 1833 -1032 1709
H12 -2.381 -0.802 -1.135 -59 7 -61
H13 0.470 1.972 1.173 3 -10 3
H14 1.691 0.084 2.590 -1 0 -4
H15 2.728 0.442 1.222 8 -2 -7
H16 0.787 -1.857 1.577 1 3 0
H17 2.334 -1.902 0.742 -10 8 5
H18 -0.092 -1.780 -0.614 8 2 -5
H19 1.333 -1.004 -1.284 -5 1 6

CC(=O)/C=C/[SiH3]

atom x y z Fx Fy Fz
C1 -2.153 0.341 0.764 1143 5021 3305
C2 -1.197 1.242 0.027 -7 133 55
O3 -1.500 2.380 -0.275 29 -19 -14
C4 0.149 0.726 -0.339 -11 -5 10
C5 0.602 -0.505 -0.058 -25 -8 6
Si6 2.301 -1.084 -0.544 20 -8 -8
H7 -3.077 0.882 0.942 48 75 55
H8 -2.335 -0.447 0.250 -1213 -5302 -3449
H9 -1.725 0.025 1.714 13 95 49
H10 0.761 1.448 -0.868 8 12 -11
H11 -0.059 -1.182 0.475 8 3 0
H12 2.201 -2.260 -1.430 0 5 4
H13 2.989 0.016 -1.244 -6 -8 5
H14 3.067 -1.474 0.656 -9 5 -6

COCC(O)(O)[C@H]1CO1

atom x y z Fx Fy Fz
C1 2.628 -0.585 0.516 2840 -1604 -1056
O2 1.568 -1.399 0.033 250 -22 -40
C3 0.287 -0.960 0.430 -4 59 47
C4 -0.294 0.024 -0.580 6 0 -36
O5 -0.105 -0.467 -1.877 7 -6 9
O6 0.346 1.258 -0.395 20 -8 20
C7 -1.788 0.175 -0.401 -21 -26 -20
C8 -2.329 1.089 0.599 -3 28 20
O9 -2.308 1.444 -0.792 4 -6 11
H10 2.571 0.425 0.115 162 -78 -101
H11 2.604 -0.540 1.607 154 -116 -38
H12 3.736 -1.155 0.135 -3417 1783 1189
H13 0.315 -0.499 1.421 -9 -5 -1
H14 -0.351 -1.842 0.459 16 -5 6
H15 0.782 -0.848 -1.890 -10 6 0
H16 -0.142 1.895 -0.930 -5 -2 -3
H17 -2.375 -0.674 -0.730 11 12 5
H18 -3.317 0.909 1.002 13 0 -9
H19 -1.642 1.655 1.214 -13 -9 -4

CC(=O)O\C=C/C=C/C=C/[S@](C)=O

atom x y z Fx Fy Fz
C1 -1.315 3.909 2.884 -11 6 3
C2 -0.229 3.000 3.366 24 80 100
O3 0.420 3.132 4.365 -66 69 -9
O4 -0.063 1.966 2.488 224 -129 153
C5 0.914 1.044 2.785 2003 706 3275
C6 1.116 0.004 1.967 82 11 118
C7 0.369 -0.245 0.757 -14 33 18
C8 0.588 -1.306 -0.045 -3 -21 -30
C9 -0.169 -1.534 -1.255 3 -2 7
C10 0.028 -2.567 -2.084 -3 16 25
S11 -1.022 -2.759 -3.495 9 -29 -16
C12 0.279 -2.592 -4.727 -5 -13 -14
O13 -1.860 -1.543 -3.592 -9 20 0
H14 -1.450 4.716 3.595 3 -11 -5
H15 -2.239 3.346 2.770 5 2 -2
H16 -1.047 4.307 1.908 -3 -2 -1
H17 1.580 1.272 3.870 -2250 -737 -3627
H18 1.897 -0.690 2.246 7 -14 -1
H19 -0.405 0.465 0.491 -10 3 -7
H20 1.360 -2.023 0.213 2 -1 3
H21 -0.947 -0.824 -1.519 0 6 1
H22 0.753 -3.353 -1.910 9 -4 -8
H23 -0.193 -2.689 -5.701 3 -3 14
H24 0.730 -1.609 -4.612 5 3 3
H25 1.014 -3.384 -4.585 -5 10 -2